Conformers (computed, isolated molecules, atoms numbered as in the SMILES, hydrogens last, from a machine-learned potential, ±0.004 eV):

O=C(CCc1ccccc1)O/N=C\[N+](=O)[O-]

{"conformer": "1", "shape": "O1-C2-C3-C4 -79°; C2-C3-C4-C5 -58°; C3-C4-C5-C6 -76°; O1-C2-O11-N12 2°; C2-O11-N12-C13 167°", "relative_energy_ev": 0.000}
{"conformer": "2", "shape": "O1-C2-C3-C4 126°; C2-C3-C4-C5 -57°; C3-C4-C5-C6 -77°; O1-C2-O11-N12 0°; C2-O11-N12-C13 -174°", "relative_energy_ev": 0.016}
{"conformer": "3", "shape": "O1-C2-C3-C4 -144°; C2-C3-C4-C5 53°; C3-C4-C5-C6 -122°; O1-C2-O11-N12 -3°; C2-O11-N12-C13 165°", "relative_energy_ev": 0.026}

C#CC/C=N/CCC#C

{"conformer": "1", "shape": "C2-C3-C4-N5 -131°; C4-N5-C6-C7 110°; N5-C6-C7-C8 -67°", "relative_energy_ev": 0.000}
{"conformer": "2", "shape": "C2-C3-C4-N5 132°; C4-N5-C6-C7 111°; N5-C6-C7-C8 -67°", "relative_energy_ev": 0.010}
{"conformer": "3", "shape": "C2-C3-C4-N5 128°; C4-N5-C6-C7 110°; N5-C6-C7-C8 -67°", "relative_energy_ev": 0.010}
{"conformer": "4", "shape": "C2-C3-C4-N5 -3°; C4-N5-C6-C7 109°; N5-C6-C7-C8 -68°", "relative_energy_ev": 0.067}
{"conformer": "5", "shape": "C2-C3-C4-N5 -129°; C4-N5-C6-C7 -123°; N5-C6-C7-C8 -66°", "relative_energy_ev": 0.075}

C#CC/C=N\CCC#C

{"conformer": "1", "shape": "C2-C3-C4-N5 176°; C4-N5-C6-C7 -110°; N5-C6-C7-C8 69°", "relative_energy_ev": 0.000}
{"conformer": "2", "shape": "C2-C3-C4-N5 -102°; C4-N5-C6-C7 -106°; N5-C6-C7-C8 69°", "relative_energy_ev": 0.021}
{"conformer": "3", "shape": "C2-C3-C4-N5 -109°; C4-N5-C6-C7 175°; N5-C6-C7-C8 -180°", "relative_energy_ev": 0.045}
{"conformer": "4", "shape": "C2-C3-C4-N5 120°; C4-N5-C6-C7 -88°; N5-C6-C7-C8 -176°", "relative_energy_ev": 0.055}
{"conformer": "5", "shape": "C2-C3-C4-N5 -120°; C4-N5-C6-C7 -95°; N5-C6-C7-C8 -175°", "relative_energy_ev": 0.063}